# Vibrations, computed (isolated molecules, harmonic)

## C=C[C@H](C=O)S/C=C\CO, C7H10O2S

Frequencies (harmonic, cm-1): 48, 65, 111, 123, 137, 166, 218, 235, 274, 298, 341, 394, 502, 529, 559, 586, 711, 744, 753, 772, 896, 948, 955, 965, 998, 1023, 1048, 1069, 1077, 1164, 1200, 1207, 1265, 1302, 1326, 1351, 1396, 1412, 1441, 1467, 1514, 1654, 1690, 1750, 2964, 3048, 3084, 3098, 3148, 3152, 3178, 3190, 3243, 3762
Zero-point energy: 99.4 kcal/mol
Entropy at 298.15 K (vibrations below 60 cm^-1 counted as 60): 439.9 J/(mol K)
Rotational constants (GHz): 1.862, 0.786, 0.671

## COC(=O)NN(C(=O)N[C@H]1C[C@@]1(F)C#N)c1cnns1, C9H9FN6O3S

Frequencies (harmonic, cm-1): 21, 43, 54, 57, 63, 72, 80, 98, 121, 149, 155, 169, 205, 223, 261, 293, 306, 316, 340, 365, 389, 400, 426, 452, 502, 547, 562, 596, 611, 634, 648, 669, 695, 726, 760, 786, 795, 827, 831, 852, 887, 907, 928, 959, 1014, 1056, 1078, 1102, 1111, 1140, 1176, 1191, 1230, 1253, 1263, 1278, 1306, 1334, 1350, 1362, 1367, 1418, 1463, 1486, 1489, 1500, 1507, 1535, 1555, 1763, 1825, 2298, 3074, 3156, 3161, 3179, 3204, 3237, 3259, 3573, 3654
Zero-point energy: 125.4 kcal/mol
Entropy at 298.15 K (vibrations below 60 cm^-1 counted as 60): 603.3 J/(mol K)
Rotational constants (GHz): 0.478, 0.235, 0.192

## CC(C)/C(CCc1ccccc1)=N\O, C12H17NO

Frequencies (harmonic, cm-1): 24, 38, 45, 61, 127, 160, 201, 226, 236, 253, 269, 287, 357, 363, 399, 412, 421, 497, 508, 578, 601, 629, 647, 712, 728, 766, 778, 860, 903, 920, 934, 937, 951, 980, 986, 987, 1004, 1019, 1020, 1050, 1079, 1105, 1132, 1171, 1187, 1195, 1198, 1230, 1240, 1272, 1333, 1340, 1358, 1359, 1368, 1382, 1403, 1416, 1424, 1481, 1487, 1492, 1496, 1501, 1511, 1515, 1532, 1631, 1653, 1704, 3034, 3035, 3042, 3053, 3089, 3098, 3107, 3114, 3115, 3119, 3125, 3161, 3178, 3187, 3195, 3206, 3849
Zero-point energy: 168.4 kcal/mol
Entropy at 298.15 K (vibrations below 60 cm^-1 counted as 60): 496.2 J/(mol K)
Rotational constants (GHz): 1.048, 0.465, 0.444

## NNc1ccc(B(O)O)nc1, C5H8BN3O2

Frequencies (harmonic, cm-1): 68, 85, 118, 129, 217, 264, 292, 303, 417, 427, 464, 502, 548, 566, 627, 646, 660, 707, 724, 781, 844, 871, 918, 948, 997, 1017, 1036, 1069, 1121, 1149, 1169, 1252, 1305, 1314, 1349, 1389, 1418, 1450, 1507, 1542, 1623, 1637, 1689, 3139, 3199, 3226, 3477, 3545, 3596, 3760, 3864
Zero-point energy: 92.9 kcal/mol
Entropy at 298.15 K (vibrations below 60 cm^-1 counted as 60): 415.5 J/(mol K)
Rotational constants (GHz): 3.409, 0.547, 0.474